Enthalpies of homolysis, computed (gas phase, 298.15 K, some bonds left out, machine-learned potential, ±2 kJ/mol)

**OCCOCCOB(O)c1ccccn1**

bond	radicals formed	enthalpy of homolysis (kJ/mol)
C-C	[CH2]O + [CH2]OCCOB(O)c1ccccn1	354.7
C-O	[CH2]CO + [O]CCOB(O)c1ccccn1	365.3
C-O	[O]CCO + [CH2]COB(O)c1ccccn1	360.3
C-C	[CH2]OCCO + [CH2]OB(O)c1ccccn1	352.5
C-O	[CH2]COCCO + [O]B(O)c1ccccn1	392.3
B-O	[O]CCOCCO + O[B]c1ccccn1	584.1
B-O	OCCOCCO[B]c1ccccn1 + [OH] (hydroxyl radical)	646.9
C-B	O[B]OCCOCCO + [c]1ccccn1	489.3
O-H	[O]CCOCCOB(O)c1ccccn1 + [H] (hydrogen atom)	441.3
C-H	O[CH]COCCOB(O)c1ccccn1 + [H] (hydrogen atom)	398.8
C-H	OC[CH]OCCOB(O)c1ccccn1 + [H] (hydrogen atom)	399.2
C-H	OCCO[CH]COB(O)c1ccccn1 + [H] (hydrogen atom)	398.8
C-H	OCCOC[CH]OB(O)c1ccccn1 + [H] (hydrogen atom)	407.5
O-H	[O]B(OCCOCCO)c1ccccn1 + [H] (hydrogen atom)	506.0
C-H	OCCOCCOB(O)c1[c]cccn1 + [H] (hydrogen atom)	475.0
C-H	OCCOCCOB(O)c1c[c]ccn1 + [H] (hydrogen atom)	467.3
C-H	OCCOCCOB(O)c1cc[c]cn1 + [H] (hydrogen atom)	473.5
C-H	OCCOCCOB(O)c1ccc[c]n1 + [H] (hydrogen atom)	449.7

**OCCOCCc1cc(C(F)(F)F)ccn1**

bond	radicals formed	enthalpy of homolysis (kJ/mol)
C-O	[OH] (hydroxyl radical) + [CH2]COCCc1cc(C(F)(F)F)ccn1	406.2
C-C	[CH2]O + [CH2]OCCc1cc(C(F)(F)F)ccn1	361.5
C-O	[CH2]CO + [O]CCc1cc(C(F)(F)F)ccn1	372.9
C-O	[O]CCO + [CH2]Cc1cc(C(F)(F)F)ccn1	371.4
C-C	[CH2]OCCO + [CH2]c1cc(C(F)(F)F)ccn1	326.9
C-C	[CH2]COCCO + FC(F)(F)c1c[c]ncc1	430.2
C-C	OCCOCCc1c[c]ccn1 + F[C](F)F	452.8
C-F	OCCOCCc1cc([C](F)F)ccn1 + [F] (fluorine atom)	499.4
O-H	[O]CCOCCc1cc(C(F)(F)F)ccn1 + [H] (hydrogen atom)	451.6
C-H	O[CH]COCCc1cc(C(F)(F)F)ccn1 + [H] (hydrogen atom)	403.4
C-H	OC[CH]OCCc1cc(C(F)(F)F)ccn1 + [H] (hydrogen atom)	398.1
C-H	OCCO[CH]Cc1cc(C(F)(F)F)ccn1 + [H] (hydrogen atom)	403.3
C-H	OCCOC[CH]c1cc(C(F)(F)F)ccn1 + [H] (hydrogen atom)	379.7
C-H	OCCOCCc1[c]c(C(F)(F)F)ccn1 + [H] (hydrogen atom)	479.1
C-H	OCCOCCc1cc(C(F)(F)F)[c]cn1 + [H] (hydrogen atom)	483.2
C-H	OCCOCCc1cc(C(F)(F)F)c[c]n1 + [H] (hydrogen atom)	456.1

**OCCOCc1cscn1**

bond	radicals formed	enthalpy of homolysis (kJ/mol)
C-O	[OH] (hydroxyl radical) + [CH2]COCc1cscn1	401.5
C-C	[CH2]O + [CH2]OCc1cscn1	356.9
C-O	[CH2]CO + [O]Cc1cscn1	365.2
C-O	[O]CCO + [CH2]c1cscn1	311.3
C-C	[CH2]OCCO + [c]1cscn1	429.9
O-H	[O]CCOCc1cscn1 + [H] (hydrogen atom)	447.5
C-H	O[CH]COCc1cscn1 + [H] (hydrogen atom)	391.7
C-H	OC[CH]OCc1cscn1 + [H] (hydrogen atom)	405.4
C-H	OCCO[CH]c1cscn1 + [H] (hydrogen atom)	355.3
C-H	OCCOCc1[c]scn1 + [H] (hydrogen atom)	499.0
C-H	OCCOCc1cs[c]n1 + [H] (hydrogen atom)	467.9

**OCCON=C(NO)c1nnns1**

bond	radicals formed	enthalpy of homolysis (kJ/mol)
C-O	[OH] (hydroxyl radical) + [CH2]CON=C(NO)c1nnns1	398.2
C-C	[CH2]O + [CH2]ON=C(NO)c1nnns1	360.8
C-O	[CH2]CO + [O]N=C(NO)c1nnns1	274.9
N-O	[O]CCO + [N]=C(NO)c1nnns1	248.6
C-N	OCCON=[C]c1nnns1 + [NH]O	347.4
N-O	[NH]C(=NOCCO)c1nnns1 + [OH] (hydroxyl radical)	207.3
C-C	OCCON=[C]NO + [c]1nnns1	487.1
O-H	[O]CCON=C(NO)c1nnns1 + [H] (hydrogen atom)	444.9
C-H	O[CH]CON=C(NO)c1nnns1 + [H] (hydrogen atom)	389.8
C-H	OC[CH]ON=C(NO)c1nnns1 + [H] (hydrogen atom)	409.3
N-H	OCCON=C([N]O)c1nnns1 + [H] (hydrogen atom)	330.2
O-H	[O]NC(=NOCCO)c1nnns1 + [H] (hydrogen atom)	317.8

**OCCOc1cc[nH]c1**

bond	radicals formed	enthalpy of homolysis (kJ/mol)
C-O	[OH] (hydroxyl radical) + [CH2]COc1cc[nH]c1	402.1
C-C	[CH2]O + [CH2]Oc1cc[nH]c1	360.5
C-O	[CH2]CO + [O]c1cc[nH]c1	257.4
C-O	[O]CCO + [c]1cc[nH]c1	438.0
O-H	[O]CCOc1cc[nH]c1 + [H] (hydrogen atom)	447.6
C-H	O[CH]COc1cc[nH]c1 + [H] (hydrogen atom)	399.9
C-H	OC[CH]Oc1cc[nH]c1 + [H] (hydrogen atom)	405.6
C-H	OCCOc1[c]c[nH]c1 + [H] (hydrogen atom)	504.4
C-H	OCCOc1c[c][nH]c1 + [H] (hydrogen atom)	500.7
N-H	OCCOC1=C[N]C=C1 + [H] (hydrogen atom)	370.6
C-H	OCCOc1[c][nH]cc1 + [H] (hydrogen atom)	496.0